**Calculated bond dissociation enthalpy by substituent (isolated molecules, 298.15 K, from a machine-learned potential, ±0.5 kcal/mol)**

substituent: molecule, product, bond dissociation enthalpy (kcal/mol)
- phenyl: CSCCC(C)c1ccccc1, CSCC[CH]c1ccccc1 + [CH3], 77.7
- ethynyl: C#CC(C)CCSC, C#C[CH]CCSC + [CH3], 78.9
- acetyl: CSCCC(C)C(C)=O, CSCC[CH]C(C)=O + [CH3], 81.4
- acetamido: CSCCC(C)NC(C)=O, CSCC[CH]NC(C)=O + [CH3], 82.8
- carboxy: CSCCC(C)C(=O)O, CSCC[CH]C(=O)O + [CH3], 83.0
- nitroamino: CSCCC(C)N[N+](=O)[O-], CSCC[CH]N[N+](=O)[O-] + [CH3], 83.6
- hydroxy: CSCCC(C)O, CSCC[CH]O + [CH3], 86.4
- cyclopropyl: CSCCC(C)C1CC1, CSCC[CH]C1CC1 + [CH3], 86.9
- nitro: CSCCC(C)[N+](=O)[O-], CSCC[CH][N+](=O)[O-] + [CH3], 88.0
- methyl: CSCCC(C)C, C[CH]CCSC + [CH3], 88.2
- aminomethyl: CSCCC(C)CN, CSCC[CH]CN + [CH3], 88.3
- hydroxymethyl: CSCCC(C)CO, CSCC[CH]CO + [CH3], 88.8

- hydroxymethyl: OCN1CCNCC1, OCN1[CH]CNCC1 + [H], 92.3
- H: C1CNCCN1, [CH]1CNCCN1 + [H], 92.6
- carbamoyl: NC(=O)N1CCNCC1, NC(=O)N1[CH]CNCC1 + [H], 92.7
- dimethylamino: CN(C)N1CCNCC1, CN(C)N1[CH]CNCC1 + [H], 92.7
- benzyl: c1ccc(CN2CCNCC2)cc1, [CH]1CNCCN1Cc1ccccc1 + [H], 92.8
- vinyl: C=CN1CCNCC1, C=CN1[CH]CNCC1 + [H], 93.0
- acetyl: CC(=O)N1CCNCC1, CC(=O)N1[CH]CNCC1 + [H], 93.1
- methylthio: CSN1CCNCC1, CSN1[CH]CNCC1 + [H], 93.7
- acetamido: CC(=O)NN1CCNCC1, CC(=O)NN1[CH]CNCC1 + [H], 94.6
- chloro: ClN1CCNCC1, ClN1[CH]CNCC1 + [H], 95.7
- trifluoromethyl: FC(F)(F)N1CCNCC1, FC(F)(F)N1[CH]CNCC1 + [H], 96.1
- acetoxy: CC(=O)ON1CCNCC1, CC(=O)ON1[CH]CNCC1 + [H], 96.2

- phenyl: CS(=O)(=O)Oc1cccc(Cc2ccccc2)c1, CS(=O)(=O)Oc1[c]c(Cc2ccccc2)ccc1 + [H], 114.3
- methoxycarbonyl: COC(=O)Cc1cccc(OS(C)(=O)=O)c1, COC(=O)Cc1[c]c(OS(C)(=O)=O)ccc1 + [H], 114.6
- isopropyl: CC(C)Cc1cccc(OS(C)(=O)=O)c1, CC(C)Cc1[c]c(OS(C)(=O)=O)ccc1 + [H], 114.7
- H: Cc1cccc(OS(C)(=O)=O)c1, Cc1[c]c(OS(C)(=O)=O)ccc1 + [H], 114.8
- methyl: CCc1cccc(OS(C)(=O)=O)c1, CCc1[c]c(OS(C)(=O)=O)ccc1 + [H], 114.8
- dimethylamino: CN(C)Cc1cccc(OS(C)(=O)=O)c1, CN(C)Cc1[c]c(OS(C)(=O)=O)ccc1 + [H], 115.1
- ethynyl: C#CCc1cccc(OS(C)(=O)=O)c1, C#CCc1[c]c(OS(C)(=O)=O)ccc1 + [H], 115.1
- nitro: CS(=O)(=O)Oc1cccc(C[N+](=O)[O-])c1, CS(=O)(=O)Oc1[c]c(C[N+](=O)[O-])ccc1 + [H], 115.5